A relaxed molecule: computed positions (Å); atoms in the order of the SMILES, hydrogens last

**CC(=O)O[C@@H](CC(F)(F)F)c1ccc(C)cc1**

Bonds of each atom but hydrogen, with their lengths:
C1: C2 1.498, H18 1.083, H19 1.087, H20 1.089
C2: C1 1.498, O3 1.203, O4 1.351
O3: C2 1.203
O4: C2 1.351, C5 1.440
C5: O4 1.440, C6 1.520, C11 1.505, H21 1.089
C6: C5 1.520, C7 1.506, H22 1.088, H23 1.089
C7: C6 1.506, F8 1.340, F9 1.336, F10 1.340
F8: C7 1.340
F9: C7 1.336
F10: C7 1.340
C11: C5 1.505, C12 1.390, C17 1.394
C12: C11 1.390, C13 1.390, H24 1.083
C13: C12 1.390, C14 1.393, H25 1.082
C14: C13 1.393, C15 1.503, C16 1.396
C15: C14 1.503, H26 1.091, H27 1.088, H28 1.088
C16: C14 1.396, C17 1.388, H29 1.083
C17: C11 1.394, C16 1.388, H30 1.082

Double bond: C2=O3
Aromatic bonds: C11:C12, C11:C17, C12:C13, C13:C14, C14:C16, C16:C17

C5 [C@@H]: H21, C6, C11 clockwise seen from O4

atom  x (Å)   y (Å)   z (Å)
C1    3.139   -2.320  0.224
C2    2.325   -1.255  -0.445
O3    2.744   -0.215  -0.880
O4    1.024   -1.616  -0.500
C5    0.138   -0.649  -1.095
C6    -1.062  -1.428  -1.608
C7    -0.781  -2.257  -2.833
F8    -1.903  -2.848  -3.266
F9    0.115   -3.225  -2.621
F10   -0.317  -1.504  -3.840
C11   -0.263  0.392   -0.085
C12   -0.053  1.741   -0.346
C13   -0.456  2.707   0.569
C14   -1.066  2.348   1.769
C15   -1.471  3.391   2.772
C16   -1.263  0.991   2.029
C17   -0.867  0.023   1.116
H18   4.191   -2.076  0.140
H19   2.932   -3.285  -0.232
H20   2.854   -2.379  1.273
H21   0.658   -0.164  -1.920
H22   -1.447  -2.088  -0.833
H23   -1.850  -0.727  -1.881
H24   0.438   2.037   -1.265
H25   -0.287  3.753   0.351
H26   -0.668  3.567   3.490
H27   -1.693  4.338   2.284
H28   -2.350  3.077   3.331
H29   -1.733  0.691   2.957
H30   -1.023  -1.024  1.342